Calculated enthalpies of homolysis of Clc1nc(Br)cs1 (gas phase, 298.15 K, machine-learned potential, ±1.8 kJ/mol)

bond  radicals formed        enthalpy of homolysis (kJ/mol)
C-H   Clc1nc(Br)[c]s1 + [H]  501.5
C-Cl  [Cl] + Brc1cs[c]n1     390.6
C-Br  Clc1n[c]cs1 + [Br]     341.8